## Computed electron affinities of radicals (gas phase, 298.15 K, ±2 kJ/mol)

radical: anion | electron affinity (kJ/mol)
COC1CCC[C](C#N)N1: COC1CCC[C-](C#N)N1 | 105
[NH]C1CCCC(C(=O)O)N1: [NH-]C1CCCC(C(=O)O)N1 | 160
COC1CCCC(C#N)[N]1: COC1CCCC(C#N)[N-]1 | 183
CC(C)(C)C1CCN(C[O])CC1: CC(C)(C)C1CCN(C[O-])CC1 | 203
NC1CCCC(C(=O)O)[N]1: NC1CCCC(C(=O)O)[N-]1 | 204
[CH2]C(=O)NCC(=O)c1cccc([N+](=O)[O-])c1: [CH2-]C(=O)NCC(=O)c1cccc([N+](=O)[O-])c1 | 215
[O]c1coc(F)n1: [O-]c1coc(F)n1 | 225
CC(=O)N[CH]C(=O)c1cccc([N+](=O)[O-])c1: CC(=O)N[CH-]C(=O)c1cccc([N+](=O)[O-])c1 | 237
O=C[CH]NC(=O)NC[N+](=O)[O-]: O=C[CH-]NC(=O)NC[N+](=O)[O-] | 240
COC(=O)C=NOC(=O)[CH]c1ccc(C#N)cc1: COC(=O)C=NOC(=O)[CH-]c1ccc(C#N)cc1 | 288
N#Cc1nc([O])cs1: N#Cc1nc([O-])cs1 | 290
O=CC[N]C(=O)NC[N+](=O)[O-]: O=CC[N-]C(=O)NC[N+](=O)[O-] | 335
CC(=O)[N]CC(=O)c1cccc([N+](=O)[O-])c1: CC(=O)[N-]CC(=O)c1cccc([N+](=O)[O-])c1 | 336
O=CCNC(=O)[N]C[N+](=O)[O-]: O=CCNC(=O)[N-]C[N+](=O)[O-] | 342
NC1CCCC(C([O])=O)N1: NC1CCCC(C(=O)[O-])N1 | 349